# Isomers (computed, gas phase, 298.15 K)

## C11H16N5O5PS (±0.3 kcal/mol)

isomer,ΔH relative to the lowest isomer listed (kcal/mol)
CN(C(=O)[C@]1(N)S[C@H]([P@](C)CC=O)C[C@H]1[N+](=O)[O-])c1ncon1,1.0
CN(C(=O)[C@]1(N)S[C@H]([P@](C)CC=O)C[C@@H]1[N+](=O)[O-])c1ncon1,3.1
CN(C(=O)[C@]1(N)S[C@H]([P@@](C)CC=O)C[C@@H]1[N+](=O)[O-])c1ncon1,3.4
CN(C(=O)[C@]1(N)S[C@@H]([P@](C)CC=O)C[C@H]1[N+](=O)[O-])c1ncon1,0.0

## C11H13NOS (±0.2 kcal/mol)

isomer,ΔH relative to the lowest isomer listed (kcal/mol)
C=C[C@H](S)O/C=C\c1ccc(N)cc1,0.0
C=C[C@H](S)O/C=C/c1ccc(N)cc1,0.2

## C6H15NO2S (±0.2 kcal/mol)

isomer,ΔH relative to the lowest isomer listed (kcal/mol)
CC(C)[C@](N)(O)C[S@@](C)=O,0.3
CC(C)[C@](N)(O)C[S@](C)=O,0.0

## C7H7BrN2O2 (±0.5 kcal/mol)

isomer,ΔH relative to the lowest isomer listed (kcal/mol)
O=[N+]([O-])[C@H](Br)Cc1ccncc1,76.1
Nc1ccc(N(Br)C(=O)O)cc1,14.4
O=C(O)[C@H](Br)Nc1ccncc1,0.0
O=C(NBr)NOc1ccccc1,59.4

## C5H12BrNOS (±0.19 kcal/mol)

isomer,ΔH relative to the lowest isomer listed (kcal/mol)
C[S@](=O)CC[C@H](Br)CN,0.0
C[S@](=O)CC[C@@H](Br)CN,0.1

## C10H17FN2O2S (±0.3 kcal/mol)

isomer,ΔH relative to the lowest isomer listed (kcal/mol)
CN(C)[C@H]1C[C@H](C=O)[C@@H](C(N)=O)[C@H](F)[C@@H]1S,0.8
CN(C)[C@H]1C[C@H](C=O)[C@@H](C(N)=O)[C@@H](F)[C@H]1S,5.3
CN(C)[C@H]1C[C@H](C=O)[C@H](C(N)=O)[C@H](F)[C@H]1S,0.0
CN(C)[C@H]1C[C@H](C=O)[C@H](C(N)=O)[C@@H](F)[C@@H]1S,0.2